Computed positions (Å), relaxed molecules. Atoms in the order of the SMILES, hydrogens last

CC(=O)OCN(C)C(C)=O

atom x y z
C1 0.577 -0.846 3.145
C2 1.175 -0.662 1.783
O3 2.351 -0.681 1.521
O4 0.221 -0.466 0.851
C5 0.729 -0.289 -0.495
N6 -0.365 -0.119 -1.374
C7 -1.116 -1.309 -1.745
C8 -0.987 1.101 -1.538
C9 -0.269 2.319 -1.010
O10 -2.058 1.186 -2.108
H11 -0.009 0.032 3.410
H12 1.371 -1.001 3.867
H13 -0.095 -1.700 3.135
H14 1.295 -1.178 -0.763
H15 1.393 0.568 -0.504
H16 -0.415 -2.123 -1.920
H17 -1.815 -1.600 -0.960
H18 -1.678 -1.105 -2.649
H19 -0.883 3.183 -1.238
H20 0.708 2.437 -1.476
H21 -0.128 2.251 0.067

Bonds of each atom but hydrogen, with their lengths:
C1: C2 1.499, H11 1.088, H12 1.084, H13 1.087
C2: C1 1.499, O3 1.205, O4 1.348
O3: C2 1.205
O4: C2 1.348, C5 1.450
C5: O4 1.450, N6 1.414, H14 1.087, H15 1.084
N6: C5 1.414, C7 1.455, C8 1.379
C7: N6 1.455, H16 1.088, H17 1.091, H18 1.084
C8: N6 1.379, C9 1.509, O10 1.216
C9: C8 1.509, H19 1.084, H20 1.089, H21 1.088
O10: C8 1.216

Double bonds: C2=O3, C8=O10

N#Cc1ccc(C=[N+]=[N-])cc1

atom x y z
N1 4.156 -1.287 0.832
C2 3.081 -0.926 0.596
C3 1.752 -0.477 0.303
C4 1.554 0.651 -0.497
C5 0.271 1.083 -0.777
C6 -0.842 0.401 -0.269
C7 -2.166 0.891 -0.586
N8 -3.218 0.273 -0.125
N9 -4.106 -0.295 0.297
C10 -0.633 -0.731 0.531
C11 0.650 -1.165 0.814
H12 2.408 1.183 -0.892
H13 0.124 1.958 -1.396
H14 -2.360 1.756 -1.195
H15 -1.475 -1.277 0.934
H16 0.805 -2.039 1.431

Bonds of each atom but hydrogen, with their lengths:
N1: C2 1.158
C2: N1 1.158, C3 1.433
C3: C2 1.433, C4 1.397, C11 1.396
C4: C3 1.397, C5 1.382, H12 1.081
C5: C4 1.382, C6 1.401, H13 1.082
C6: C5 1.401, C7 1.447, C10 1.402
C7: C6 1.447, N8 1.304, H14 1.076
N8: C7 1.304, N9 1.135
N9: N8 1.135
C10: C6 1.402, C11 1.384, H15 1.081
C11: C3 1.396, C10 1.384, H16 1.081

Double bonds: C7=N8, N8=N9
Triple bond: N1#C2
Aromatic bonds: C3:C4, C3:C11, C4:C5, C5:C6, C6:C10, C10:C11

NCCC(=O)C[C@H](O)C1CC1

atom x y z
N1 0.731 -3.149 -0.565
C2 1.683 -2.759 0.473
C3 1.158 -1.556 1.230
C4 1.097 -0.299 0.397
O5 1.438 -0.283 -0.769
C6 0.627 0.954 1.102
C7 -0.142 1.900 0.200
O8 -0.249 3.122 0.926
C9 -1.499 1.371 -0.162
C10 -2.200 1.954 -1.361
C11 -1.672 0.548 -1.406
H12 0.770 -2.468 -1.312
H13 0.997 -4.039 -0.964
H14 2.680 -2.527 0.082
H15 1.787 -3.591 1.168
H16 0.149 -1.757 1.598
H17 1.772 -1.337 2.109
H18 0.025 0.698 1.975
H19 1.518 1.468 1.472
H20 0.432 2.054 -0.719
H21 -0.874 3.678 0.455
H22 -2.124 1.118 0.686
H23 -3.269 2.098 -1.305
H24 -1.667 2.700 -1.934
H25 -2.383 -0.263 -1.378
H26 -0.789 0.365 -1.998

Bonds of each atom but hydrogen, with their lengths:
N1: C2 1.461, H12 1.012, H13 1.011
C2: N1 1.461, C3 1.515, H14 1.096, H15 1.089
C3: C2 1.515, C4 1.509, H16 1.093, H17 1.094
C4: C3 1.509, O5 1.215, C6 1.513
O5: C4 1.215
C6: C4 1.513, C7 1.517, H18 1.091, H19 1.093
C7: C6 1.517, O8 1.425, C9 1.501, H20 1.094
O8: C7 1.425, H21 0.960
C9: C7 1.501, C10 1.506, C11 1.502, H22 1.083
C10: C9 1.506, C11 1.503, H23 1.080, H24 1.081
C11: C9 1.502, C10 1.503, H25 1.079, H26 1.079

Double bond: C4=O5

C7 [C@H]: H20, O8, C9 anticlockwise seen from C6